A distorted molecule: calculated positions (Å) and forces (eV/Å, ±0.009); atoms in the order of the SMILES, hydrogens last

CC(=O)O/C=C/c1ccc(C)cc1:

Energy above the relaxed shape: 3.803 eV

atom x y z Fx Fy Fz
C1 -0.324 -4.727 2.800 -0.494 0.881 -1.446
C2 -0.153 -3.947 1.507 -1.390 -3.196 -1.194
O3 -0.160 -4.465 0.357 0.538 2.401 3.116
O4 -0.229 -2.696 1.907 1.447 3.111 -3.918
C5 0.069 -1.686 0.728 -2.138 2.947 6.862
C6 -0.105 -0.353 1.161 1.377 -2.339 -4.317
C7 0.055 0.806 0.133 0.819 -9.177 -1.212
C8 0.375 0.467 -1.261 2.418 -0.110 0.415
C9 0.611 1.463 -2.227 -4.555 2.261 8.430
C10 0.084 2.785 -1.686 3.308 -0.852 -4.507
C11 0.296 4.032 -2.706 -2.851 -3.635 0.465
C12 -0.276 2.907 -0.384 -0.540 7.109 -3.293
C13 -0.343 1.949 0.514 -0.951 2.934 1.453
H14 -1.271 -4.465 3.237 -0.116 0.309 0.415
H15 -0.305 -5.730 2.628 -0.302 -2.807 -0.854
H16 0.499 -4.588 3.417 1.229 0.938 1.451
H17 0.087 -2.149 -0.176 0.336 -1.078 -2.291
H18 -0.333 -0.083 2.163 -0.047 -0.138 0.647
H19 0.799 -0.560 -1.441 -0.825 1.049 0.122
H20 0.885 1.301 -3.147 1.515 -0.733 -4.757
H21 0.188 3.663 -3.744 -0.436 -0.057 0.513
H22 1.244 4.407 -2.737 2.468 1.263 0.798
H23 -0.489 4.732 -2.518 -0.144 0.819 0.073
H24 -0.491 4.024 -0.187 -0.028 -1.937 0.381
H25 -0.743 2.222 1.411 -0.640 0.038 2.648